# Calculated tautomers (isolated molecules, 298.15 K, from a machine-learned potential, ±0.02 eV)

tautomer A,tautomer B,ΔH (A to B) (eV),ΔG (A to B) (eV)
O=C(O)c1c[nH]ccc1=O,O=C(O)c1cnccc1O,-0.109,-0.109
O=C(O)C1C=NC=CC1=O,O=C(O)c1cnccc1O,-1.231,-1.200
O=C(O)c1c[nH]ccc1=S,O=C(O)c1cnccc1S,-0.115,-0.134
O=C(O)C1C=NC=CC1=S,O=C(O)c1cnccc1S,-1.321,-1.310
O=CC1C=CN=CC1=O,O=Cc1ccncc1O,-1.317,-1.255